# Computed heats of reaction (isolated molecules, 298.15 K, ±0.6 kcal/mol)

reaction: type | heat of reaction (kcal/mol)
- C=C(C)CCCBr + Cl ⇌ C=C(C)CCCCl + Br: exchange of bromine for chlorine | 2.3
- C=C(C)CCCBr + Br ⇌ CC(C)(Br)CCCBr: addition of hydrogen bromide to the C=C bond | -19.0
- C#Cc1ccc(S(C)=O)cc1 + ClCl ⇌ C#Cc1ccc(S(C)=O)c(Cl)c1 + Cl: chlorination of the aromatic ring | -28.6
- C#Cc1ccc(S(C)=O)cc1 + O[N+](=O)[O-] ⇌ C#Cc1ccc(S(C)=O)cc1[N+](=O)[O-] + O: nitration of the aromatic ring with nitric acid | -24.3
- CNc1cnc(C)[nH]1 + O[N+](=O)[O-] ⇌ CNc1[nH]c(C)nc1[N+](=O)[O-] + O: nitration of the aromatic ring with nitric acid | -35.0
- CNc1cnc(C)[nH]1 + ClCl ⇌ CNc1cnc(CCl)[nH]1 + Cl: chlorination of a saturated carbon | -27.0